**Isomers of C7H7N3O3 (computed, isolated molecules, 298.15 K, ±0.2 kcal/mol)**

| isomer | relative enthalpy (kcal/mol) |
| --- | --- |
| N#CC[C@@H]1C(=O)NC(=O)[C@H]1C(N)=O | 0.0 |
| N#CC[C@@H]1C(=O)NC(=O)[C@@H]1C(N)=O | 2.1 |